Conformers of CC(=O)C/C=N\CC(F)(F)F (calculated, gas phase, atoms numbered as in the SMILES, hydrogens last, ±0.1 kcal/mol)

conformer: shape, relative energy (kcal/mol)
1: C1-C2-C4-C5 -77°; C2-C4-C5-N6 -85°; C5-N6-C7-C8 176°; N6-C7-C8-F9 -61°, 0.00
2: C1-C2-C4-C5 -166°; C2-C4-C5-N6 177°; C5-N6-C7-C8 170°; N6-C7-C8-F9 -61°, 0.06
3: C1-C2-C4-C5 57°; C2-C4-C5-N6 72°; C5-N6-C7-C8 -119°; N6-C7-C8-F9 -180°, 0.10
4: C1-C2-C4-C5 -118°; C2-C4-C5-N6 135°; C5-N6-C7-C8 -97°; N6-C7-C8-F9 63°, 0.25
5: C1-C2-C4-C5 -77°; C2-C4-C5-N6 111°; C5-N6-C7-C8 -179°; N6-C7-C8-F9 60°, 0.51